Calculated electron affinities of radicals (gas phase, 298.15 K, from a machine-learned potential, ±0.5 kcal/mol)

radical: anion | electron affinity (kcal/mol)
N[C](O)C(=O)CO: N[C-](O)C(=O)CO | 32.2
O=C(CO)[C](O)C1CC1: O=C(CO)[C-](O)C1CC1 | 37.1
O=C(CO)[C](O)CCO: O=C(CO)[C-](O)CCO | 41.4
NC(O)C(=O)[CH]O: NC(O)C(=O)[CH-]O | 41.9
O=C(CO)[C](O)F: O=C(CO)[C-](O)F | 41.9
NC[C](O)C(=O)CO: NC[C-](O)C(=O)CO | 42.8
O=C([CH]O)C(O)C1CC1: O=C([CH-]O)C(O)C1CC1 | 43.4
NCC(O)C(=O)[CH]O: NCC(O)C(=O)[CH-]O | 44.0
O=C([CH]O)C(O)C1CO1: O=C([CH-]O)C(O)C1CO1 | 44.0
O=C(CO)[C](O)C1CO1: O=C(CO)[C-](O)C1CO1 | 44.7
NC(=O)C(O)C(=O)[CH]O: NC(=O)C(O)C(=O)[CH-]O | 48.4
O=C([CH]O)C(O)CCO: O=C([CH-]O)C(O)CCO | 49.0
O=C([CH]O)C(O)F: O=C([CH-]O)C(O)F | 50.9
[NH]C(O)C(=O)CO: [NH-]C(O)C(=O)CO | 51.0
N#Cc1ccc(C(O)C(=O)[CH]O)cc1: N#Cc1ccc(C(O)C(=O)[CH-]O)cc1 | 53.6
NC(=O)[C](O)C(=O)CO: NC(=O)[C-](O)C(=O)CO | 56.8
N#Cc1ccc([C](O)C(=O)CO)cc1: N#Cc1ccc([C-](O)C(=O)CO)cc1 | 61.5
[O]CC(=O)C(O)C1CC1: O=C(C[O-])C(O)C1CC1 | 62.1
[O]CC(=O)C(O)CCO: O=C(C[O-])C(O)CCO | 64.4
NCC(O)C(=O)C[O]: NCC(O)C(=O)C[O-] | 64.5
[O]CC(=O)C(O)C1CO1: O=C(C[O-])C(O)C1CO1 | 65.3
NCC([O])C(=O)CO: NCC([O-])C(=O)CO | 66.0
[O]C(C(=O)CO)C1CC1: O=C(CO)C([O-])C1CC1 | 67.7
[O]C(C(=O)CO)C1CO1: O=C(CO)C([O-])C1CO1 | 68.3
[O]C(CCO)C(=O)CO: O=C(CO)C([O-])CCO | 70.3
NC(=O)C([O])C(=O)CO: NC(=O)C([O-])C(=O)CO | 71.3
NC(O)C(=O)C[O]: NC(O)C(=O)C[O-] | 71.3
N#Cc1ccc(C(O)C(=O)C[O])cc1: N#Cc1ccc(C(O)C(=O)C[O-])cc1 | 74.3
[O]C(F)C(=O)CO: O=C(CO)C([O-])F | 79.4
N#Cc1ccc(C([O])C(=O)CO)cc1: N#Cc1ccc(C([O-])C(=O)CO)cc1 | 82.8
[NH]C(=O)C(O)C(=O)CO: [NH-]C(=O)C(O)C(=O)CO | 86.6